Geometry and vibrations of CO/C(COc1ccccc1)=N\CF, C10H12FNO2, calculated (isolated molecules, Å, at the energy minimum)

26
CO/C(COc1ccccc1)=N\CF
C -3.285 0.500 -1.030
H -2.678 0.837 -1.871
H 0.976 3.398 0.634
C 1.248 0.038 0.752
H -0.627 -3.149 -0.410
H -0.403 1.409 1.006
C 3.374 1.043 0.250
N -2.477 0.217 0.114
H 3.040 -1.079 0.435
C -1.630 -0.719 0.009
H 3.392 3.192 0.139
H 0.444 -2.100 -1.362
C 2.794 2.309 0.310
H -1.067 -2.095 1.548
H -3.881 -0.364 -1.327
O -1.502 -1.402 -1.151
H -0.860 -3.014 -2.162
C -0.569 -2.480 -1.264
O 0.589 -1.145 0.965
H -1.050 -0.387 2.003
C 1.441 2.423 0.590
C 2.607 -0.089 0.470
C 0.652 1.294 0.811
H 4.427 0.938 0.034
F -4.154 1.517 -0.706
C -0.802 -1.093 1.213

Harmonic vibrations (cm^-1): 26, 32, 57, 75, 122, 151, 164, 190, 210, 256, 305, 349, 395, 421, 465, 507, 518, 562, 587, 622, 705, 760, 767, 797, 823, 842, 911, 983, 1000, 1015, 1019, 1045, 1061, 1089, 1097, 1103, 1115, 1142, 1171, 1180, 1201, 1204, 1249, 1279, 1293, 1329, 1335, 1365, 1399, 1428, 1488, 1493, 1501, 1505, 1508, 1517, 1535, 1639, 1651, 1747, 3041, 3062, 3071, 3095, 3126, 3149, 3168, 3185, 3193, 3203, 3212, 3219
Zero-point energy: 550.5 kJ/mol
Entropy at 298.15 K (vibrations below 60 cm^-1 counted as 60): 485.4 J/(mol K)
Rotational constants (GHz): 1.039, 0.422, 0.337